**Geometry, computed (isolated molecules, Å, at the energy minimum)**

18
C6H8F4
C 0.097 -0.603 -0.303
F -3.463 0.139 -0.924
H 1.173 -0.570 2.288
F -1.985 -0.520 -2.349
H -0.053 -1.542 0.233
C 1.260 0.161 0.276
H 0.301 -0.841 -1.346
H 2.205 0.851 2.071
C 1.276 0.379 1.760
F -1.667 0.265 1.048
C -1.207 0.168 -0.250
H 2.217 0.439 -1.586
H -1.093 1.179 -0.645
F -2.502 -1.770 -0.667
C -2.308 -0.509 -1.051
H 3.074 1.158 -0.114
H 0.442 1.004 2.076
C 2.234 0.610 -0.518

Structure: C=C(C)C[C@H](F)C(F)(F)F